Geometry, calculated (isolated molecules, Å, at the energy minimum)

NC[C@]1(C[C@H]2CCS[C@@H]2/C=N\O)[C@@H](S(N)(=O)=O)CCC[C@H]1O, C13H25N3O4S2

Rotational constants (GHz): 0.380, 0.172, 0.161

47
C13H25N3O4S2
H 1.5403 -0.5633 0.3084
H 1.4699 3.0941 -0.0130
H -1.6081 0.8754 -1.2416
C -0.7488 -0.9695 1.5886
H -3.3697 -0.5463 -0.4768
O 2.7408 -1.8669 -2.7613
S 3.4385 2.1215 -1.0164
H 2.8659 -2.6508 -3.3008
C 1.2377 0.6139 -1.4636
C -1.6502 0.7137 -0.1620
C -0.5781 -0.3545 0.1606
C 1.8212 2.9639 -1.0342
H -1.2242 1.8838 1.3518
H 0.4229 -1.1752 4.7518
H 0.7995 -0.0703 -2.1918
H -4.2031 -0.5154 1.8406
S -0.0055 -0.0239 2.9229
H -2.4824 -2.1744 1.3093
N 3.1706 -0.8446 -3.6387
H -0.1482 -1.8832 1.6008
O -0.6742 1.2488 3.0206
C -2.2110 -1.3106 1.9189
H 1.9361 3.9423 -1.4935
H 1.0007 1.0542 0.6259
O -1.3660 1.9816 0.4008
C -3.0695 0.2710 0.1848
C 3.1654 0.2914 -3.0561
H -0.8868 -1.1272 -1.8276
H -2.9940 0.6662 2.2996
C 0.8467 0.2042 -0.0357
H 1.0639 2.2063 -2.8966
H 3.1791 -0.2656 -1.0188
H 3.4823 1.1136 -3.6849
H -2.2796 -1.6444 2.9521
H -1.7415 -2.0248 -0.6009
C 0.8882 2.0612 -1.8285
C 2.7738 0.5392 -1.6301
H -0.1456 2.3145 -1.6089
H 1.0892 -2.2546 -1.1990
O 1.4170 -0.0885 2.8242
H -3.7335 1.1106 -0.0199
C -0.7937 -1.5372 -0.8166
N 0.2581 -2.5407 -0.6951
H -1.0467 -0.3679 4.8590
C -3.1874 -0.1759 1.6340
H -0.0465 -3.4105 -1.1088
N -0.4138 -0.8852 4.2663

CN(C)C(=N)Cc1ccc(Cl)cc1, C10H13ClN2

Rotational constants (GHz): 1.618, 0.320, 0.317

26
C10H13ClN2
H -1.3413 -3.0483 2.1839
H -2.2021 -3.1817 0.6308
C 0.5453 2.2478 -0.0970
H 0.6637 -0.8564 1.6646
H -1.9673 0.9479 -1.3006
C -1.3887 0.6590 -0.4222
Cl 4.3715 2.2543 -1.2240
C 0.9305 0.2360 -1.3418
C -0.3876 -0.6792 1.9159
C 0.0589 1.0523 -0.6218
H 0.5713 -0.7002 -1.7493
H -0.5580 0.3924 1.9248
N -1.2928 -1.3476 1.0029
C 1.8695 2.6285 -0.2797
H -0.4421 -3.2538 0.6636
H -1.8035 1.2086 0.4233
H -2.2194 -1.0718 -1.9938
C -1.3198 -2.7925 1.1268
C -1.5748 -0.8313 -0.2376
C 2.7168 1.7966 -0.9980
N -1.9792 -1.6166 -1.1728
H -0.1154 2.8913 0.4700
C 2.2579 0.6011 -1.5331
H 2.9325 -0.0330 -2.0890
H -0.5700 -1.0568 2.9201
H 2.2442 3.5532 0.1338

O[C@H]1OCC[C@@H]2CCN[C@@H]21, C7H13NO2

Rotational constants (GHz): 2.265, 1.192, 1.028

23
C7H13NO2
H -0.1041 -3.1226 0.7367
H -1.8975 -2.0730 -0.2810
H -1.5106 0.1298 -1.1152
C -1.4256 -1.4094 0.4431
H 1.6594 1.7168 -2.5327
H 0.4348 -1.2436 -1.5394
H -0.4485 0.6983 1.6879
H 0.2404 2.9148 0.8910
C 0.1021 2.1048 0.1790
C 1.4308 0.5537 -1.0151
C -0.9089 -0.1472 -0.2489
H 1.3591 -0.7004 1.1518
H -2.1634 -1.1804 1.2118
O 1.0417 1.0263 -2.2815
H -1.8180 1.4495 0.8853
C -0.1491 -2.0731 1.0247
C 0.4998 -0.5896 -0.6669
H -0.1180 -2.0331 2.1122
C -0.8228 1.0338 0.7171
O 1.4101 1.5761 -0.0488
N 1.0153 -1.3601 0.4649
H -0.2924 2.5202 -0.7514
H 2.4657 0.2084 -1.0245